Calculated electron affinities of radicals (isolated molecules, 298.15 K, from a machine-learned potential, ±1.9 kJ/mol):

radical	anion	electron affinity (kJ/mol)
CC(=O)[CH]CCN=O	CC(=O)[CH-]CCN=O	204
[CH2]C(=O)CCCN=O	[CH2-]C(=O)CCCN=O	209
C[C](N=O)C(C)=O	CC(=O)[C-](C)N=O	222
[CH2]C(=O)C(C)N=O	[CH2-]C(=O)C(C)N=O	226